Reaction thermochemistry, computed (isolated molecules, 298.15 K, from a machine-learned potential, ±0.6 kcal/mol)

{"reaction": "CC(C)(CO)C[N+](=O)[O-] + methane, C -> CC(C)(C)C[N+](=O)[O-] + methanol, CO", "type": "exchange of groups with methane", "heat_of_reaction_kcal_per_mol": 7.6}
{"reaction": "CC(C)(CO)C[N+](=O)[O-] + methane, C -> CC(C)CO + CC[N+](=O)[O-]", "type": "exchange of groups with methane", "heat_of_reaction_kcal_per_mol": 7.2}
{"reaction": "CC(C)(CO)C[N+](=O)[O-] -> CC(C)(C=O)C[N+](=O)[O-] + hydrogen, [H][H]", "type": "loss of hydrogen from the alcohol", "heat_of_reaction_kcal_per_mol": 20.0}
{"reaction": "CC(C)(CO)C[N+](=O)[O-] + 3 hydrogen, [H][H] -> CC(C)(CN)CO + 2 water, O", "type": "reduction of the nitro group with hydrogen", "heat_of_reaction_kcal_per_mol": -103.3}
{"reaction": "CC(C)(CO)C[N+](=O)[O-] + chlorine, ClCl -> CC(C)(CO)C(Cl)[N+](=O)[O-] + hydrogen chloride, Cl", "type": "chlorination of a saturated carbon", "heat_of_reaction_kcal_per_mol": -23.2}
{"reaction": "CC(C)(CO)C[N+](=O)[O-] + chlorine, ClCl -> CC(CO)(CCl)C[N+](=O)[O-] + hydrogen chloride, Cl", "type": "chlorination of a saturated carbon", "heat_of_reaction_kcal_per_mol": -25.9}
{"reaction": "C#CC1CCCC1O + hydrogen, [H][H] -> C=CC1CCCC1O", "type": "hydrogenation of the C#C bond to C=C", "heat_of_reaction_kcal_per_mol": -39.4}
{"reaction": "C#CC1CCCC1O + methane, C -> acetylene, C#C + CC1CCCC1O", "type": "exchange of groups with methane", "heat_of_reaction_kcal_per_mol": 8.5}
{"reaction": "C#CC1CCCC1O -> C#CC1=CCCC1 + water, O", "type": "loss of water", "heat_of_reaction_kcal_per_mol": 6.6}
{"reaction": "C#CC1CCCC1O -> C#CC1C=CCC1 + water, O", "type": "loss of water", "heat_of_reaction_kcal_per_mol": 10.9}
{"reaction": "C#CC1CCCC1O + chlorine, ClCl -> C#CC1C(O)CCC1Cl + hydrogen chloride, Cl", "type": "chlorination of a saturated carbon", "heat_of_reaction_kcal_per_mol": -30.1}
{"reaction": "C#CC1CCCC1O -> C#CC1CCCC1=O + hydrogen, [H][H]", "type": "loss of hydrogen from the alcohol", "heat_of_reaction_kcal_per_mol": 15.4}
{"reaction": "C#CC1CCCC1O + chlorine, ClCl -> C#CC1CCC(Cl)C1O + hydrogen chloride, Cl", "type": "chlorination of a saturated carbon", "heat_of_reaction_kcal_per_mol": -31.1}
{"reaction": "CC1CCCC1C(=O)O + methanol, CO -> COC(=O)C1CCCC1C + water, O", "type": "esterification with methanol", "heat_of_reaction_kcal_per_mol": -4.9}
{"reaction": "CC1CCCC1C(=O)O -> methylcyclopentane, CC1CCCC1 + carbon dioxide, O=C=O", "type": "loss of carbon dioxide", "heat_of_reaction_kcal_per_mol": -4.5}
{"reaction": "CC1CCCC1C(=O)O + chlorine, ClCl -> O=C(O)C1CCCC1CCl + hydrogen chloride, Cl", "type": "chlorination of a saturated carbon", "heat_of_reaction_kcal_per_mol": -29.1}
{"reaction": "CC1CCCC1C(=O)O + methane, C -> CC1CCCC1C + formic acid, O=CO", "type": "exchange of groups with methane", "heat_of_reaction_kcal_per_mol": 9.7}
{"reaction": "CC1CCCC1C(=O)O + chlorine, ClCl -> CC1CC(Cl)CC1C(=O)O + hydrogen chloride, Cl", "type": "chlorination of a saturated carbon", "heat_of_reaction_kcal_per_mol": -31.3}
{"reaction": "CC1CCCC1C(=O)O + methylamine, CN -> CNC(=O)C1CCCC1C + water, O", "type": "condensation of the acid with methylamine", "heat_of_reaction_kcal_per_mol": -6.7}
{"reaction": "CCOC(=O)CBr + ammonia, N -> CCOC(=O)CN + hydrogen bromide, Br", "type": "exchange of bromine for amino", "heat_of_reaction_kcal_per_mol": 0.6}
{"reaction": "CCOC(=O)CBr + methane, C -> bromomethane, CBr + ethyl acetate, CCOC(C)=O", "type": "exchange of groups with methane", "heat_of_reaction_kcal_per_mol": -0.9}
{"reaction": "CCOC(=O)CBr + chlorine, ClCl -> O=C(CBr)OCCCl + hydrogen chloride, Cl", "type": "chlorination of a saturated carbon", "heat_of_reaction_kcal_per_mol": -26.7}
{"reaction": "CCOC(=O)CBr + chlorine, ClCl -> CC(Cl)OC(=O)CBr + hydrogen chloride, Cl", "type": "chlorination of a saturated carbon", "heat_of_reaction_kcal_per_mol": -29.9}
{"reaction": "CCOC(=O)CBr + water, O -> ethanol, CCO + O=C(O)CBr", "type": "hydrolysis of the C(=O)-O bond", "heat_of_reaction_kcal_per_mol": 5.7}
{"reaction": "CCOC(=O)CBr + hydrogen chloride, Cl -> CCOC(=O)CCl + hydrogen bromide, Br", "type": "exchange of bromine for chlorine", "heat_of_reaction_kcal_per_mol": 2.6}
{"reaction": "CC(=O)ON=CC(F)F + hydrogen, [H][H] -> CC(=O)ONCC(F)F", "type": "hydrogenation of the C=N bond", "heat_of_reaction_kcal_per_mol": -22.8}
{"reaction": "CC(=O)ON=CC(F)F + chlorine, ClCl -> O=C(CCl)ON=CC(F)F + hydrogen chloride, Cl", "type": "chlorination of a saturated carbon", "heat_of_reaction_kcal_per_mol": -21.9}
{"reaction": "CC(=O)ON=CC(F)F + methane, C -> C=NOC(C)=O + CC(F)F", "type": "exchange of groups with methane", "heat_of_reaction_kcal_per_mol": 0.0}
{"reaction": "CC(=O)ON=CC(F)F + chlorine, ClCl -> CC(=O)ON=CC(F)(F)Cl + hydrogen chloride, Cl", "type": "chlorination of a saturated carbon", "heat_of_reaction_kcal_per_mol": -26.3}
{"reaction": "N#CCCCCCC#N + chlorine, ClCl -> N#CCCCC(Cl)CC#N + hydrogen chloride, Cl", "type": "chlorination of a saturated carbon", "heat_of_reaction_kcal_per_mol": -29.3}
{"reaction": "N#CCCCCCC#N + water, O -> N#CCCCCCC(N)=O", "type": "addition of water to the C≡N bond", "heat_of_reaction_kcal_per_mol": -18.2}
{"reaction": "N#CCCCCCC#N + methane, C -> hydrogen cyanide, C#N + CCCCCCC#N", "type": "exchange of groups with methane", "heat_of_reaction_kcal_per_mol": 10.1}
{"reaction": "N#CCCCCCC#N + chlorine, ClCl -> N#CCCCCC(Cl)C#N + hydrogen chloride, Cl", "type": "chlorination of a saturated carbon", "heat_of_reaction_kcal_per_mol": -23.8}
{"reaction": "N#CCCCCCC#N + methane, C -> CCC#N + CCCCC#N", "type": "exchange of groups with methane", "heat_of_reaction_kcal_per_mol": 2.7}
{"reaction": "CCc1cscn1 + methane, C -> ethane, CC + Cc1cscn1", "type": "exchange of groups with methane", "heat_of_reaction_kcal_per_mol": 2.6}
{"reaction": "CCc1cscn1 + nitric acid, O[N+](=O)[O-] -> CCc1csc([N+](=O)[O-])n1 + water, O", "type": "nitration of the aromatic ring with nitric acid", "heat_of_reaction_kcal_per_mol": -24.1}
{"reaction": "CCc1cscn1 + chlorine, ClCl -> CC(Cl)c1cscn1 + hydrogen chloride, Cl", "type": "chlorination of a saturated carbon", "heat_of_reaction_kcal_per_mol": -29.9}
{"reaction": "CCc1cscn1 + chlorine, ClCl -> CCc1ncsc1Cl + hydrogen chloride, Cl", "type": "chlorination of the aromatic ring", "heat_of_reaction_kcal_per_mol": -24.8}
{"reaction": "CCc1cscn1 + chlorine, ClCl -> ClCCc1cscn1 + hydrogen chloride, Cl", "type": "chlorination of a saturated carbon", "heat_of_reaction_kcal_per_mol": -28.9}
{"reaction": "CCc1cscn1 + chlorine, ClCl -> CCc1csc(Cl)n1 + hydrogen chloride, Cl", "type": "chlorination of the aromatic ring", "heat_of_reaction_kcal_per_mol": -27.0}
{"reaction": "CCc1cscn1 + nitric acid, O[N+](=O)[O-] -> CCc1ncsc1[N+](=O)[O-] + water, O", "type": "nitration of the aromatic ring with nitric acid", "heat_of_reaction_kcal_per_mol": -24.3}
{"reaction": "CC(C)C1CCN(C)C1 + methane, C -> ethane, CC + CCC1CCN(C)C1", "type": "exchange of groups with methane", "heat_of_reaction_kcal_per_mol": 4.4}
{"reaction": "CC(C)C1CCN(C)C1 + chlorine, ClCl -> CC(C)C1CCN(C)C1Cl + hydrogen chloride, Cl", "type": "chlorination of a saturated carbon", "heat_of_reaction_kcal_per_mol": -37.5}
{"reaction": "CC(C)C1CCN(C)C1 + chlorine, ClCl -> CC(C)C1CN(C)CC1Cl + hydrogen chloride, Cl", "type": "chlorination of a saturated carbon", "heat_of_reaction_kcal_per_mol": -30.5}
{"reaction": "CC(C)C1CCN(C)C1 + methane, C -> CC1CCN(C)C1 + propane, CCC", "type": "exchange of groups with methane", "heat_of_reaction_kcal_per_mol": 4.5}
{"reaction": "NNC1NCCCN1 + chlorine, ClCl -> NNC1NCC(Cl)CN1 + hydrogen chloride, Cl", "type": "chlorination of a saturated carbon", "heat_of_reaction_kcal_per_mol": -28.5}
{"reaction": "C1CC(C2=NOCC2)C1 + hydrogen, [H][H] -> CCCCC1=NOCC1", "type": "opening of the four-membered ring with hydrogen", "heat_of_reaction_kcal_per_mol": -34.3}
{"reaction": "C1CC(C2=NOCC2)C1 + chlorine, ClCl -> ClC1CC(C2CCC2)=NO1 + hydrogen chloride, Cl", "type": "chlorination of a saturated carbon", "heat_of_reaction_kcal_per_mol": -33.2}
{"reaction": "C1CC(C2=NOCC2)C1 + chlorine, ClCl -> ClC1CCC1C1=NOCC1 + hydrogen chloride, Cl", "type": "chlorination of a saturated carbon", "heat_of_reaction_kcal_per_mol": -32.8}
{"reaction": "C1CC(C2=NOCC2)C1 + hydrogen, [H][H] -> CCC(C)C1=NOCC1", "type": "opening of the four-membered ring with hydrogen", "heat_of_reaction_kcal_per_mol": -35.7}
{"reaction": "C1CC(C2=NOCC2)C1 + hydrogen, [H][H] -> C1CC(C2CCON2)C1", "type": "hydrogenation of the C=N bond", "heat_of_reaction_kcal_per_mol": -10.9}
{"reaction": "CC(=O)CC(O)N(C)C + hydrogen, [H][H] -> CC(O)CC(O)N(C)C", "type": "hydrogenation of the C=O bond", "heat_of_reaction_kcal_per_mol": -14.8}
{"reaction": "CC(=O)CC(O)N(C)C + methylamine, CN -> CN=C(C)CC(O)N(C)C + water, O", "type": "imine formation with methylamine", "heat_of_reaction_kcal_per_mol": -1.2}
{"reaction": "CC(=O)CC(O)N(C)C + chlorine, ClCl -> CC(=O)CC(O)(Cl)N(C)C + hydrogen chloride, Cl", "type": "chlorination of a saturated carbon", "heat_of_reaction_kcal_per_mol": -37.4}
{"reaction": "CC(=O)CC(O)N(C)C -> CC(=O)C=CN(C)C + water, O", "type": "loss of water", "heat_of_reaction_kcal_per_mol": 5.3}
{"reaction": "CC(=O)CC(O)N(C)C + methane, C -> acetone, CC(C)=O + CC(O)N(C)C", "type": "exchange of groups with methane", "heat_of_reaction_kcal_per_mol": 4.1}
{"reaction": "CC(=O)CC(O)N(C)C + water, O -> CN(C)C(O)CC(C)(O)O", "type": "hydration of the carbonyl group", "heat_of_reaction_kcal_per_mol": -8.5}
{"reaction": "CC(=O)CC(O)N(C)C + methane, C -> ethane, CC + CN(C)C(O)CC=O", "type": "exchange of groups with methane", "heat_of_reaction_kcal_per_mol": 10.5}
{"reaction": "CC(=O)CC(O)N(C)C + chlorine, ClCl -> CN(C)C(O)CC(=O)CCl + hydrogen chloride, Cl", "type": "chlorination of a saturated carbon", "heat_of_reaction_kcal_per_mol": -24.1}
{"reaction": "O=C(O)CC=CCOO + methanol, CO -> COC(=O)CC=CCOO + water, O", "type": "esterification with methanol", "heat_of_reaction_kcal_per_mol": -3.0}
{"reaction": "O=C(O)CC=CCOO + hydrogen chloride, Cl -> O=C(O)CCC(Cl)COO", "type": "addition of hydrogen chloride to the C=C bond", "heat_of_reaction_kcal_per_mol": -13.9}
{"reaction": "O=C(O)CC=CCOO + hydrogen chloride, Cl -> O=C(O)CC(Cl)CCOO", "type": "addition of hydrogen chloride to the C=C bond", "heat_of_reaction_kcal_per_mol": -14.2}
{"reaction": "O=C(O)CC=CCOO -> O=CC=CCC(=O)O + water, O", "type": "loss of water from the hydroperoxide", "heat_of_reaction_kcal_per_mol": -59.6}
{"reaction": "O=C(O)CC=CCOO + hydrogen, [H][H] -> O=C(O)CC=CCO + water, O", "type": "reduction of the hydroperoxide with hydrogen", "heat_of_reaction_kcal_per_mol": -73.9}
{"reaction": "O=C(O)CC=CCOO + hydrogen bromide, Br -> O=C(O)CC(Br)CCOO", "type": "addition of hydrogen bromide to the C=C bond", "heat_of_reaction_kcal_per_mol": -18.2}
{"reaction": "O=C(O)CC=CCOO + water, O -> O=C(O)CCC(O)COO", "type": "addition of water to the C=C bond", "heat_of_reaction_kcal_per_mol": -9.4}
{"reaction": "O=C(O)CC=CCOO + hydrogen bromide, Br -> O=C(O)CCC(Br)COO", "type": "addition of hydrogen bromide to the C=C bond", "heat_of_reaction_kcal_per_mol": -20.0}